Proton affinities (calculated, gas phase, 298.15 K, machine-learned potential, ±0.5 kcal/mol)

**CC(=O)NC(F)Cc1ccc(Cl)cc1**

ion formed: atom, proton affinity (kcal/mol)
- CC(=[OH+])NC(F)Cc1ccc(Cl)cc1: O, 209.7

**CC(=O)NCC(C)F**

- CC(=[OH+])NCC(C)F: O, 214.4

**CC(C)(C)CC(F)c1ccc(N)cc1**

- CC(C)(C)CC(F)c1ccc([NH3+])cc1: N, 210.8

**CC(C)C(F)CCN**

- CC(C)C(F)CC[NH3+]: N, 225.2